Bond strengths (computed, isolated molecules, 298.15 K, ±0.4 kcal/mol)

**CCC(Cl)CCl**

| bond | radicals formed | bond dissociation enthalpy (kcal/mol) |
| --- | --- | --- |
| C-Cl | CC[CH]CCl + [Cl] | 83.7 |
| C-Cl | [CH2]C(Cl)CC + [Cl] | 84.0 |
| C-C | CC[CH]Cl + [CH2]Cl | 86.9 |
| C-C | [CH2]C + Cl[CH]CCl | 88.0 |
| C-C | [CH3] + [CH2]C(Cl)CCl | 90.2 |
| C-H | CC[C](Cl)CCl + [H] | 95.7 |
| C-H | CCC(Cl)[CH]Cl + [H] | 97.7 |
| C-H | C[CH]C(Cl)CCl + [H] | 98.1 |
| C-H | [CH2]CC(Cl)CCl + [H] | 101.9 |

**CCC(Cl)CO**

| bond | radicals formed | bond dissociation enthalpy (kcal/mol) |
| --- | --- | --- |
| C-C | CC[CH]Cl + [CH2]O | 86.7 |
| C-Cl | CC[CH]CO + [Cl] | 87.5 |
| C-C | [CH3] + [CH2]C(Cl)CO | 89.6 |
| C-C | [CH2]C + OC[CH]Cl | 89.8 |
| C-H | CCC(Cl)[CH]O + [H] | 95.0 |
| C-O | [CH2]C(Cl)CC + [OH] | 95.2 |
| C-H | C[CH]C(Cl)CO + [H] | 97.7 |
| C-H | CC[C](Cl)CO + [H] | 97.9 |
| C-H | [CH2]CC(Cl)CO + [H] | 101.9 |
| O-H | CCC(Cl)C[O] + [H] | 106.3 |

**CCC(Cl)COC**

| bond | radicals formed | bond dissociation enthalpy (kcal/mol) |
| --- | --- | --- |
| C-O | CCC(Cl)C[O] + [CH3] | 83.5 |
| C-C | CC[CH]Cl + [CH2]OC | 85.3 |
| C-O | [CH2]C(Cl)CC + C[O] | 85.3 |
| C-Cl | CC[CH]COC + [Cl] | 86.3 |
| C-C | [CH2]C + COC[CH]Cl | 89.3 |
| C-C | [CH3] + [CH2]C(Cl)COC | 90.4 |
| C-H | CCC(Cl)[CH]OC + [H] | 93.8 |
| C-H | [CH2]OCC(Cl)CC + [H] | 97.0 |
| C-H | CC[C](Cl)COC + [H] | 97.4 |
| C-H | C[CH]C(Cl)COC + [H] | 98.4 |
| C-H | [CH2]CC(Cl)COC + [H] | 101.7 |

**CCC(Cl)Cl**

| bond | radicals formed | bond dissociation enthalpy (kcal/mol) |
| --- | --- | --- |
| C-Cl | CC[CH]Cl + [Cl] | 80.1 |
| C-C | [CH2]C + Cl[CH]Cl | 87.7 |
| C-C | [CH3] + [CH2]C(Cl)Cl | 91.1 |
| C-H | CC[C](Cl)Cl + [H] | 94.9 |
| C-H | C[CH]C(Cl)Cl + [H] | 99.0 |
| C-H | [CH2]CC(Cl)Cl + [H] | 102.0 |